**Acidities, calculated (gas phase, 298.15 K, from a machine-learned potential, ±0.7 kcal/mol)**

CCc1c(OC)c[nH]c1[Si](C)(C)CCOC(N)=O

ion formed: atom; deprotonation enthalpy (kcal/mol)
- CCc1c(OC)c[n-]c1[Si](C)(C)CCOC(N)=O: N; 347.9
- CCc1c(OC)c[nH]c1[Si](C)(C)CCOC([NH-])=O: N; 349.4

CCc1c(S)cnnc1N(O)CNc1nc2c(o1)CCC2

- CCc1c([S-])cnnc1N(O)CNc1nc2c(o1)CCC2: S; 321.8
- CCc1c(S)cnnc1N(O)C[N-]c1nc2c(o1)CCC2: N; 343.6
- CCc1c(S)cnnc1N([O-])CNc1nc2c(o1)CCC2: O; 345.5

CCc1c(S)nc(F)c(C)c1NC(C)=O

- CCc1c([S-])nc(F)c(C)c1NC(C)=O: S; 330.2
- CCc1c(S)nc(F)c(C)c1[N-]C(C)=O: N; 334.4
- [CH2-]C(=O)Nc1c(C)c(F)nc(S)c1CC: C; 358.1

CCc1c(SC)cc(C=NO)cc1C(=O)OC1(CCO)CCCC1

- CCc1c(SC)cc(C=N[O-])cc1C(=O)OC1(CCO)CCCC1: O; 347.5
- CCc1c(SC)cc(C=NO)cc1C(=O)OC1(CC[O-])CCCC1: O; 361.8

CCc1c[nH]c(C)c1

- CCc1c[n-]c(C)c1: N; 359.2

CCc1c[nH]c(OC(F)(F)F)n1

- CCc1c[n-]c(OC(F)(F)F)n1: N; 336.0

CCc1cc(C#CC2CCCC3CCCCC23)nc(O)n1

- CCc1cc(C#CC2CCCC3CCCCC23)nc([O-])n1: O; 341.6